Conformers of CSCC(=O)CC1CCC1 (calculated, gas phase, atoms numbered as in the SMILES, hydrogens last, from a machine-learned potential, ±0.4 kJ/mol)

conformer,shape,ΔE (kJ/mol)
1,C1-S2-C3-C4 67°; S2-C3-C4-O5 -97°; C3-C4-C6-C7 -159°; C4-C6-C7-C8 172°,0.0
2,C1-S2-C3-C4 -66°; S2-C3-C4-O5 98°; C3-C4-C6-C7 149°; C4-C6-C7-C8 -69°,0.0
3,C1-S2-C3-C4 69°; S2-C3-C4-O5 -93°; C3-C4-C6-C7 -175°; C4-C6-C7-C8 -174°,2.1
4,C1-S2-C3-C4 -67°; S2-C3-C4-O5 97°; C3-C4-C6-C7 -84°; C4-C6-C7-C8 -170°,4.0
5,C1-S2-C3-C4 67°; S2-C3-C4-O5 -98°; C3-C4-C6-C7 99°; C4-C6-C7-C8 61°,6.8